Computed proton affinities (gas phase, 298.15 K, ±0.5 kcal/mol)

NCc1cccc(C(=O)O)n1

| ion formed | atom | proton affinity (kcal/mol) |
| --- | --- | --- |
| NCc1cccc(C(=O)O)[nH+]1 | N | 229.0 |
| [NH3+]Cc1cccc(C(=O)O)n1 | N | 223.4 |
| NCc1cccc(C(O)=[OH+])n1 | O | 205.6 |

NCc1cccc(C(F)(F)F)n1

| ion formed | atom | proton affinity (kcal/mol) |
| --- | --- | --- |
| NCc1cccc(C(F)(F)F)[nH+]1 | N | 224.2 |
| [NH3+]Cc1cccc(C(F)(F)F)n1 | N | 222.4 |